**Calculated bond lengths and angles (gas phase, atoms numbered as in the SMILES, hydrogens last)**

CN(/C=C/CO)C[S@](C)=O

bond	length (Å)
C1-N2	1.451
N2-C3	1.383
C3=C4	1.342
C4-C5	1.491
C5-O6	1.425
N2-C7	1.425
C7-S8	1.838
S8-C9	1.797
S8=O10	1.484

angle	value (degrees)
C1-N2-C3	117.9
C1-N2-C7	118.0
C3-N2-C7	117.2
N2-C3-C4	126.9
C3-C4-C5	121.1
C4-C5-O6	112.4
N2-C7-S8	113.0
C7-S8-C9	94.9
C7-S8-O10	105.8
C9-S8-O10	107.1

CN(/C=C\CO)Cc1ccc([N+](=O)[O-])cc1

bond	length (Å)
C1-N2	1.447
N2-C3	1.370
C3=C4	1.352
C4-C5	1.496
C5-O6	1.436
N2-C7	1.441
C7-C8	1.515
C8:C9	1.396
C9:C10	1.386
C10:C11	1.387
C11-N12	1.467
N12=O13	1.222
N12-O14	1.222
C11:C15	1.385
C15:C16	1.390
C16:C8	1.393

angle	value (degrees)
C1-N2-C3	119.1
C1-N2-C7	115.7
C3-N2-C7	123.3
N2-C3-C4	131.5
C3-C4-C5	129.1
C4-C5-O6	113.8
N2-C7-C8	115.2
C7-C8-C9	119.1
C7-C8-C16	121.7
C9-C8-C16	119.2
C8-C9-C10	121.0
C9-C10-C11	118.4
C10-C11-N12	118.9
C10-C11-C15	122.2

CN(/C=C/CO)Cc1cccs1

bond	length (Å)
C1-N2	1.446
N2-C3	1.383
C3=C4	1.342
C4-C5	1.491
C5-O6	1.427
N2-C7	1.455
C7-C8	1.502
C8:C9	1.368
C9:C10	1.422
C10:C11	1.365
C11:S12	1.713
S12:C8	1.722

angle	value (degrees)
C1-N2-C3	116.9
C1-N2-C7	114.9
C3-N2-C7	115.8
N2-C3-C4	127.3
C3-C4-C5	121.2
C4-C5-O6	112.1
N2-C7-C8	114.4
C7-C8-C9	127.4
C7-C8-S12	121.9
C9-C8-S12	110.6
C8-C9-C10	113.2
C9-C10-C11	112.2
C10-C11-S12	111.6
C11-S12-C8	92.3

CN(/C=C\CO)Cc1cccs1

bond	length (Å)
C1-N2	1.449
N2-C3	1.375
C3=C4	1.350
C4-C5	1.497
C5-O6	1.435
N2-C7	1.452
C7-C8	1.503
C8:C9	1.367
C9:C10	1.423
C10:C11	1.364
C11:S12	1.713
S12:C8	1.722

angle	value (degrees)
C1-N2-C3	121.5
C1-N2-C7	114.6
C3-N2-C7	116.6
N2-C3-C4	131.6
C3-C4-C5	129.3
C4-C5-O6	113.7
N2-C7-C8	114.1
C7-C8-C9	127.6
C7-C8-S12	121.6
C9-C8-S12	110.8
C8-C9-C10	113.1
C9-C10-C11	112.2
C10-C11-S12	111.7
C11-S12-C8	92.2

CN(/C=C\Cc1ccccc1)CBr

bond	length (Å)
C1-N2	1.454
N2-C3	1.417
C3=C4	1.335
C4-C5	1.495
C5-C6	1.516
C6:C7	1.397
C7:C8	1.388
C8:C9	1.392
C9:C10	1.388
C10:C11	1.393
N2-C12	1.394
C12-Br13	2.047
C11:C6	1.393

angle	value (degrees)
C1-N2-C3	113.6
C1-N2-C12	114.8
C3-N2-C12	117.1
N2-C3-C4	124.9
C3-C4-C5	125.8
C4-C5-C6	114.8
C5-C6-C7	119.3
C5-C6-C11	122.1
C7-C6-C11	118.6
C6-C7-C8	120.9
C7-C8-C9	120.1
C8-C9-C10	119.5
C9-C10-C11	120.3
C10-C11-C6	120.6

CN(/C=C\Cc1ccccc1)C[C@H]1CO1

bond	length (Å)
C1-N2	1.454
N2-C3	1.403
C3=C4	1.340
C4-C5	1.498
C5-C6	1.516
C6:C7	1.396
C7:C8	1.389
C8:C9	1.392
C9:C10	1.389
C10:C11	1.393
N2-C12	1.458
C12-C13	1.498
C13-C14	1.460
C14-O15	1.431
C11:C6	1.393
O15-C13	1.434

angle	value (degrees)
C1-N2-C3	113.7
C1-N2-C12	112.3
C3-N2-C12	116.3
N2-C3-C4	125.2
C3-C4-C5	124.5
C4-C5-C6	116.5
C5-C6-C7	119.4
C5-C6-C11	122.1
C7-C6-C11	118.5
C6-C7-C8	121.0
C7-C8-C9	120.0
C8-C9-C10	119.4
C9-C10-C11	120.3
C10-C11-C6	120.7